One bond to hydrogen stretched or pressed, computed positions (Å) and forces (kcal/mol/Å, ±0.2). Atoms in the order of the SMILES, hydrogens last

| molecule | bond | relaxed length (Å) | length (Å) | force on H, away from its neighbour (kcal/mol/Å) | energy above the relaxed shape (kcal/mol) |
| --- | --- | --- | --- | --- | --- |
| C[S@@](=O)C[C@@H](O)C#N | C4–H12 | 1.091 | 1.417 | -103.6 | 23.0 |

## C[S@@](=O)C[C@@H](O)C#N

{"atoms": ["C", "S", "O", "C", "C", "O", "C", "N", "H", "H", "H", "H", "H", "H", "H"],
 "positions": [[-1.37, 0.507, -1.439], [-0.557, -1.027, -0.993], [0.83, -0.946, -1.543], [-0.404, -0.769, 0.806], [0.901, -0.08, 1.221], [2.031, -0.823, 0.876], [0.972, 1.314, 0.721], [1.002, 2.411, 0.356], [-2.353, 0.527, -0.968], [-0.767, 1.361, -1.144], [-1.48, 0.475, -2.52], [-1.546, -0.063, 1.26], [-0.396, -1.763, 1.248], [0.894, -0.006, 2.31], [1.982, -0.955, -0.087]],
 "forces": [[-1.1, -0.2, -1.1], [-4.3, 2.6, 1.0], [-0.3, 0.2, 1.4], [-69.0, 44.2, 26.4], [-3.0, 6.2, 3.5], [-2.1, -1.6, -1.3], [-0.1, -0.2, -0.1], [0.1, -0.3, 0.2], [1.1, -0.1, -0.6], [0.1, -0.3, 0.2], [0.2, 0.2, -0.2], [83.5, -52.4, -31.9], [-5.2, 1.8, 2.7], [-0.1, -0.2, -0.6], [0.4, 0.2, 0.4]]}